A distorted molecule: computed positions (bohr) and forces (hartree/bohr, ±0.00018); atoms in the order of the SMILES, hydrogens last

C#C/C=C\C=C/C1CC1:

Energy above the relaxed shape: 0.4400 hartree

atom x y z Fx Fy Fz
C1 4.622 -4.186 -5.608 -0.0336 0.0909 0.0777
C2 4.724 -3.035 -3.703 -0.0516 0.1175 0.1093
C3 4.123 -0.584 -1.709 0.5082 -0.1771 -0.3484
C4 2.683 0.167 -0.434 -0.3510 -0.1028 0.0168
C5 0.292 -1.656 -0.559 -0.0831 0.0018 0.0366
C6 -1.987 -1.570 0.917 0.2112 0.1559 -0.0247
C7 -2.168 0.957 2.379 0.1010 -0.1800 0.1280
C8 -1.958 3.696 2.107 0.0346 -0.0057 -0.0169
C9 -4.274 2.215 2.381 -0.1950 0.1345 0.0715
H10 5.070 -5.419 -6.696 0.0447 -0.1414 -0.1372
H11 6.431 0.405 -1.712 -0.0672 -0.0236 0.0002
H12 2.256 0.978 0.846 -0.0618 0.2192 0.2836
H13 0.105 -2.989 -2.020 0.0183 -0.0205 -0.0185
H14 -3.497 -2.521 0.808 -0.1089 -0.0812 -0.0134
H15 -1.887 0.515 4.671 0.0082 0.0008 -0.0566
H16 -1.067 4.376 3.873 -0.0047 0.0152 -0.0307
H17 -1.573 3.870 0.145 0.0172 0.0359 -0.0092
H18 -5.559 2.145 0.873 -0.0122 0.0019 -0.0235
H19 -5.418 3.095 4.231 0.0257 -0.0413 -0.0447

Bond to hydrogen, length, relaxed length, force on H away from its neighbour:
C1–H10 1.704 2.005 0.2016
C3–H11 2.511 2.042 -0.0711
C4–H12 1.574 2.043 0.3603
C5–H13 1.987 2.046 0.0256
C6–H14 1.788 2.050 0.1360
C7–H15 2.351 2.047 -0.0543
C8–H16 2.092 2.040 -0.0230
C8–H17 2.007 2.039 0.0154
C9–H18 1.982 2.042 0.0257
C9–H19 2.346 2.040 -0.0633